Reaction energies, calculated (isolated molecules, 298.15 K, ±2 to 5 kJ/mol)

| reaction | type | reaction enthalpy (kJ/mol) | Gibbs energy of reaction (kJ/mol) | log10 K |
| --- | --- | --- | --- | --- |
| C#CCCCCCl + ClCl (chlorine) ⇌ C#CC(Cl)CCCCl + Cl (hydrogen chloride) | chlorination of a saturated carbon | -112.0 | -109.7 | 19.2 |
| C#CCCCCCl + C (methane) ⇌ C#CCCCC + CCl (chloromethane) | exchange of groups with methane | 21.3 | 13.9 | -2.4 |
| C#CCCCCCl + [H][H] (hydrogen) ⇌ C=CCCCCCl | hydrogenation of the C#C bond to C=C | -165.0 | -129.6 | 22.7 |
| C#CCCCCCl + C (methane) ⇌ C#CC (propyne) + CCCCCl | exchange of groups with methane | 11.0 | 3.8 | -0.7 |
| C#CCCCCCl + ClCl (chlorine) ⇌ C#CCCC(Cl)CCl + Cl (hydrogen chloride) | chlorination of a saturated carbon | -127.5 | -125.2 | 21.9 |
| C#CCCCCCl + O (water) ⇌ C#CCCCCO + Cl (hydrogen chloride) | exchange of chlorine for hydroxyl | 27.7 | 31.5 | -5.5 |
| C#CCCCCCl ⇌ C#CCCC=C + Cl (hydrogen chloride) | loss of hydrogen chloride | 64.7 | 18.7 | -3.3 |
| O=C1CCC(C2CC2)CC1O + CO (methanol) ⇌ COC1(O)CCC(C2CC2)CC1O | addition of methanol to the carbonyl group | -48.5 | 7.7 | -1.4 |
| O=C1CCC(C2CC2)CC1O + CN (methylamine) ⇌ CN=C1CCC(C2CC2)CC1O + O (water) | imine formation with methylamine | 8.8 | 12.7 | -2.2 |
| O=C1CCC(C2CC2)CC1O + ClCl (chlorine) ⇌ O=C1CCC(C2CC2)CC1(O)Cl + Cl (hydrogen chloride) | chlorination of a saturated carbon | -142.6 | -138.8 | 24.3 |
| O=C1CCC(C2CC2)CC1O + [H][H] (hydrogen) ⇌ CC(C)C1CCC(=O)C(O)C1 | opening of the three-membered ring with hydrogen | -149.3 | -115.6 | 20.2 |
| O=C1CCC(C2CC2)CC1O + NO (hydroxylamine) ⇌ ON=C1CCC(C2CC2)CC1O + O (water) | oxime formation | -39.8 | -33.6 | 5.9 |
| O=C1CCC(C2CC2)CC1O + [H][H] (hydrogen) ⇌ CCCC1CCC(=O)C(O)C1 | opening of the three-membered ring with hydrogen | -131.0 | -99.0 | 17.3 |
| O=C1CCC(C2CC2)CC1O ⇌ O=C1C=CC(C2CC2)CC1 + O (water) | loss of water | 39.4 | -9.4 | 1.6 |
| O=C1CCC(C2CC2)CC1O + O (water) ⇌ OC1CC(C2CC2)CCC1(O)O | hydration of the carbonyl group | -26.2 | 24.5 | -4.3 |
| CP(C)Sc1onnc1F + ClCl (chlorine) ⇌ CP(CCl)Sc1onnc1F + Cl (hydrogen chloride) | chlorination of a saturated carbon | -101.0 | -97.3 | 17.0 |
| CC(=O)Oc1cccc(S(=O)(=O)NC[N+](=O)[O-])c1 + O (water) ⇌ CC(=O)O (acetic acid) + O=[N+]([O-])CNS(=O)(=O)c1cccc(O)c1 | hydrolysis of the C(=O)-O bond | -11.4 | -17.8 | 3.1 |
| CC(=O)Oc1cccc(S(=O)(=O)NC[N+](=O)[O-])c1 + O[N+](=O)[O-] (nitric acid) ⇌ CC(=O)Oc1cc([N+](=O)[O-])cc(S(=O)(=O)NC[N+](=O)[O-])c1 + O (water) | nitration of the aromatic ring with nitric acid | -113.3 | -106.4 | 18.6 |
| CC(=O)Oc1cccc(S(=O)(=O)NC[N+](=O)[O-])c1 + ClCl (chlorine) ⇌ CC(=O)Oc1cccc(S(=O)(=O)NC[N+](=O)[O-])c1Cl + Cl (hydrogen chloride) | chlorination of the aromatic ring | -94.3 | -92.2 | 16.2 |
| CC(=O)Oc1cccc(S(=O)(=O)NC[N+](=O)[O-])c1 + O[N+](=O)[O-] (nitric acid) ⇌ CC(=O)Oc1cc(S(=O)(=O)NC[N+](=O)[O-])ccc1[N+](=O)[O-] + O (water) | nitration of the aromatic ring with nitric acid | -98.5 | -90.8 | 15.9 |
| CC(=O)Oc1cccc(S(=O)(=O)NC[N+](=O)[O-])c1 + C (methane) ⇌ CC (ethane) + O=COc1cccc(S(=O)(=O)NC[N+](=O)[O-])c1 | exchange of groups with methane | 46.2 | 44.6 | -7.8 |
| CC(=O)Oc1cccc(S(=O)(=O)NC[N+](=O)[O-])c1 + 3 [H][H] (hydrogen) ⇌ CC(=O)Oc1cccc(S(=O)(=O)NCN)c1 + 2 O (water) | reduction of the nitro group with hydrogen | -445.3 | -432.5 | 75.8 |
| CC(=O)Oc1cccc(S(=O)(=O)NC[N+](=O)[O-])c1 + ClCl (chlorine) ⇌ CC(=O)Oc1cccc(S(=O)(=O)NC(Cl)[N+](=O)[O-])c1 + Cl (hydrogen chloride) | chlorination of a saturated carbon | -97.6 | -94.0 | 16.5 |
| CC(=O)Oc1cccc(S(=O)(=O)NC[N+](=O)[O-])c1 + ClCl (chlorine) ⇌ CC(=O)Oc1cc(S(=O)(=O)NC[N+](=O)[O-])ccc1Cl + Cl (hydrogen chloride) | chlorination of the aromatic ring | -115.0 | -111.9 | 19.6 |
| C=CC([SiH3])N=C=O + Cl (hydrogen chloride) ⇌ O=C=NC([SiH3])CCCl | addition of hydrogen chloride to the C=C bond | -63.7 | -18.8 | 3.3 |
| C=CC([SiH3])N=C=O + O (water) ⇌ O=C=NC([SiH3])CCO | addition of water to the C=C bond | -38.4 | 7.5 | -1.3 |
| C=CC([SiH3])N=C=O + Cl (hydrogen chloride) ⇌ CC(Cl)C([SiH3])N=C=O | addition of hydrogen chloride to the C=C bond | -70.7 | -24.4 | 4.3 |
| C=CC([SiH3])N=C=O + ClCl (chlorine) ⇌ C=CC([SiH3])(Cl)N=C=O + Cl (hydrogen chloride) | chlorination of a saturated carbon | -122.4 | -118.8 | 20.8 |
| C=CC([SiH3])N=C=O + BrBr (bromine) ⇌ O=C=NC([SiH3])C(Br)CBr | addition of bromine to the C=C bond | -122.5 | -72.9 | 12.8 |
| C=CC([SiH3])N=C=O + O (water) ⇌ CC(O)C([SiH3])N=C=O | addition of water to the C=C bond | -53.4 | -6.2 | 1.1 |
| C=CC([SiH3])N=C=O + Br (hydrogen bromide) ⇌ CC(Br)C([SiH3])N=C=O | addition of hydrogen bromide to the C=C bond | -79.8 | -33.0 | 5.8 |
| C=CC([SiH3])N=C=O + Br (hydrogen bromide) ⇌ O=C=NC([SiH3])CCBr | addition of hydrogen bromide to the C=C bond | -72.9 | -27.3 | 4.8 |
| COC(=O)Cc1ccc(F)cc1 + O[N+](=O)[O-] (nitric acid) ⇌ COC(=O)Cc1ccc(F)cc1[N+](=O)[O-] + O (water) | nitration of the aromatic ring with nitric acid | -117.3 | -108.4 | 19.0 |
| COC(=O)Cc1ccc(F)cc1 + ClCl (chlorine) ⇌ O=C(Cc1ccc(F)cc1)OCCl + Cl (hydrogen chloride) | chlorination of a saturated carbon | -117.3 | -113.7 | 19.9 |
| COC(=O)Cc1ccc(F)cc1 + C (methane) ⇌ CCc1ccc(F)cc1 + COC=O (methyl formate) | exchange of groups with methane | 35.2 | 25.8 | -4.5 |
| COC(=O)Cc1ccc(F)cc1 + ClCl (chlorine) ⇌ COC(=O)Cc1ccc(F)c(Cl)c1 + Cl (hydrogen chloride) | chlorination of the aromatic ring | -111.4 | -108.7 | 19.0 |
| COC(=O)Cc1ccc(F)cc1 + O[N+](=O)[O-] (nitric acid) ⇌ COC(=O)Cc1ccc(F)c([N+](=O)[O-])c1 + O (water) | nitration of the aromatic ring with nitric acid | -97.0 | -90.6 | 15.9 |
| COC(=O)Cc1ccc(F)cc1 + ClCl (chlorine) ⇌ COC(=O)C(Cl)c1ccc(F)cc1 + Cl (hydrogen chloride) | chlorination of a saturated carbon | -105.9 | -103.0 | 18.0 |
| COC(=O)Cc1ccc(F)cc1 + ClCl (chlorine) ⇌ COC(=O)Cc1ccc(F)cc1Cl + Cl (hydrogen chloride) | chlorination of the aromatic ring | -122.3 | -118.9 | 20.8 |
| COC(=O)Cc1ccc(F)cc1 + O (water) ⇌ CO (methanol) + O=C(O)Cc1ccc(F)cc1 | hydrolysis of the C(=O)-O bond | 21.8 | 16.2 | -2.8 |
| CCOC(N(C)C)P(c1nnsn1)C(F)NC(C)=O + C (methane) ⇌ CC (ethane) + COC(N(C)C)P(c1nnsn1)C(F)NC(C)=O | exchange of groups with methane | 30.7 | 28.5 | -5.0 |
| CCOC(N(C)C)P(c1nnsn1)C(F)NC(C)=O + O (water) ⇌ CC(=O)O (acetic acid) + CCOC(N(C)C)P(c1nnsn1)C(N)F | hydrolysis of the C(=O)-N bond | 13.7 | 6.5 | -1.1 |
| CCOC(N(C)C)P(c1nnsn1)C(F)NC(C)=O + ClCl (chlorine) ⇌ CCOC(N(C)CCl)P(c1nnsn1)C(F)NC(C)=O + Cl (hydrogen chloride) | chlorination of a saturated carbon | -125.7 | -121.7 | 21.3 |
| CCOC(N(C)C)P(c1nnsn1)C(F)NC(C)=O + ClCl (chlorine) ⇌ CC(=O)NC(F)P(c1nnsn1)C(OCCCl)N(C)C + Cl (hydrogen chloride) | chlorination of a saturated carbon | -114.2 | -110.4 | 19.3 |
| C=CC=C(COC)C(=O)C=O + CO (methanol) ⇌ C=CC=C(COC)C(O)(C=O)OC | addition of methanol to the carbonyl group | -48.4 | 8.5 | -1.5 |
| C=CC=C(COC)C(=O)C=O + BrBr (bromine) ⇌ C=CC(Br)C(Br)(COC)C(=O)C=O | addition of bromine to the C=C bond | -77.7 | -28.0 | 4.9 |
| C=CC=C(COC)C(=O)C=O + Br (hydrogen bromide) ⇌ COCC(=CC(C)Br)C(=O)C=O | addition of hydrogen bromide to the C=C bond | -60.7 | -17.2 | 3.0 |
| C=CC=C(COC)C(=O)C=O + CO (methanol) ⇌ C=CC=C(COC)C(=O)C(O)OC | addition of methanol to the carbonyl group | -68.9 | -13.1 | 2.3 |
| C=CC=C(COC)C(=O)C=O + [H][H] (hydrogen) ⇌ CCC=C(COC)C(=O)C=O | hydrogenation of the C=C bond | -109.1 | -75.5 | 13.2 |
| C=CC=C(COC)C(=O)C=O + NO (hydroxylamine) ⇌ C=CC=C(COC)C(=O)C=NO + O (water) | oxime formation | -62.6 | -55.1 | 9.7 |
| C=CC=C(COC)C(=O)C=O + ClCl (chlorine) ⇌ C=CC=C(C(=O)C=O)C(Cl)OC + Cl (hydrogen chloride) | chlorination of a saturated carbon | -136.4 | -133.2 | 23.3 |
| C=CC=C(COC)C(=O)C=O + O (water) ⇌ C=CC=C(COC)C(=O)C(O)O | hydration of the carbonyl group | -44.1 | 3.6 | -0.6 |
| [N-]=[N+]=CCC(O)CO ⇌ [N-]=[N+]=CCC(O)C=O + [H][H] (hydrogen) | loss of hydrogen from the alcohol | 78.0 | 41.4 | -7.2 |
| [N-]=[N+]=CCC(O)CO + C (methane) ⇌ CC(O)CO + CC=[N+]=[N-] | exchange of groups with methane | 14.6 | 2.5 | -0.4 |
| [N-]=[N+]=CCC(O)CO ⇌ C=C(O)CC=[N+]=[N-] + O (water) | loss of water | 25.4 | -22.3 | 3.9 |
| [N-]=[N+]=CCC(O)CO + ClCl (chlorine) ⇌ [N-]=[N+]=CC(Cl)C(O)CO + Cl (hydrogen chloride) | chlorination of a saturated carbon | -128.7 | -124.9 | 21.9 |
| [N-]=[N+]=CCC(O)CO ⇌ [N-]=[N+]=CC=CCO + O (water) | loss of water | 32.2 | -16.2 | 2.8 |
| [N-]=[N+]=CCC(O)CO + ClCl (chlorine) ⇌ [N-]=[N+]=CCC(O)C(O)Cl + Cl (hydrogen chloride) | chlorination of a saturated carbon | -142.7 | -138.6 | 24.3 |
| [N-]=[N+]=CCC(O)CO + C (methane) ⇌ CCC=[N+]=[N-] + OCCO (ethylene glycol) | exchange of groups with methane | 33.0 | 21.7 | -3.8 |
| [N-]=[N+]=CCC(O)CO ⇌ [N-]=[N+]=CCC(=O)CO + [H][H] (hydrogen) | loss of hydrogen from the alcohol | 67.3 | 29.2 | -5.1 |
| CCCNC(=O)CC(C)(C)C + C (methane) ⇌ CCC (propane) + CNC(=O)CC(C)(C)C | exchange of groups with methane | 21.5 | 10.0 | -1.8 |
| CCCNC(=O)CC(C)(C)C + O (water) ⇌ CC(C)(C)CC(=O)O + CCCN | hydrolysis of the C(=O)-N bond | 29.3 | 22.2 | -3.9 |
| CCCNC(=O)CC(C)(C)C + ClCl (chlorine) ⇌ CCCNC(=O)CC(C)(C)CCl + Cl (hydrogen chloride) | chlorination of a saturated carbon | -128.5 | -124.6 | 21.8 |
| CCCNC(=O)CC(C)(C)C + ClCl (chlorine) ⇌ CCCNC(=O)C(Cl)C(C)(C)C + Cl (hydrogen chloride) | chlorination of a saturated carbon | -121.8 | -118.3 | 20.7 |
| CCCNC(=O)CC(C)(C)C + C (methane) ⇌ CCC(C)(C)C + CCCNC=O | exchange of groups with methane | 39.9 | 27.1 | -4.8 |
| COc1ccc(C[SiH2]B(O)O)cc1 + O[N+](=O)[O-] (nitric acid) ⇌ COc1ccc(C[SiH2]B(O)O)cc1[N+](=O)[O-] + O (water) | nitration of the aromatic ring with nitric acid | -106.5 | -98.9 | 17.3 |
| COc1ccc(C[SiH2]B(O)O)cc1 + O[N+](=O)[O-] (nitric acid) ⇌ COc1ccc(C[SiH2]B(O)O)c([N+](=O)[O-])c1 + O (water) | nitration of the aromatic ring with nitric acid | -121.9 | -113.6 | 19.9 |
| COc1ccc(C[SiH2]B(O)O)cc1 + ClCl (chlorine) ⇌ COc1ccc(C[SiH2]B(O)O)cc1Cl + Cl (hydrogen chloride) | chlorination of the aromatic ring | -117.0 | -113.7 | 19.9 |
| COc1ccc(C[SiH2]B(O)O)cc1 + ClCl (chlorine) ⇌ OB(O)[SiH2]Cc1ccc(OCCl)cc1 + Cl (hydrogen chloride) | chlorination of a saturated carbon | -131.7 | -126.1 | 22.1 |
| COc1ccc(C[SiH2]B(O)O)cc1 + ClCl (chlorine) ⇌ COc1ccc(C[SiH2]B(O)O)c(Cl)c1 + Cl (hydrogen chloride) | chlorination of the aromatic ring | -130.5 | -125.2 | 21.9 |
| COc1ccc(C[SiH2]B(O)O)cc1 + ClCl (chlorine) ⇌ COc1ccc(C(Cl)[SiH2]B(O)O)cc1 + Cl (hydrogen chloride) | chlorination of a saturated carbon | -120.6 | -116.9 | 20.5 |
| COc1ccc(C[SiH2]B(O)O)cc1 + C (methane) ⇌ COc1ccc(C)cc1 + C[SiH2]B(O)O | exchange of groups with methane | 11.1 | -3.8 | 0.7 |